## Computed electron affinities of radicals (isolated molecules, 298.15 K, from a machine-learned potential, ±0.5 kcal/mol)

radical,anion,electron affinity (kcal/mol)
CC(C)CCCC[CH]S(C)(=O)=O,CC(C)CCCC[CH-]S(C)(=O)=O,47.8
[CH2]S(=O)(=O)CCCCCC(C)C,[CH2-]S(=O)(=O)CCCCCC(C)C,51.4
CCCCCC[CH]C(=O)O,CCCCCC[CH-]C(=O)O,39.4
CCCCCCCC([O])=O,CCCCCCCC(=O)[O-],78.9
CCCCCC[CH]C(N)=O,CCCCCC[CH-]C(N)=O,35.7
CCCCCCCC([NH])=O,CCCCCCCC([NH-])=O,67.4
CCCCCCC[N]C(C)=O,CCCCCCC[N-]C(C)=O,62.1
[CH2]C(=O)NCCCCCCC,[CH2-]C(=O)NCCCCCCC,35.3
[CH2]C(=O)OCCCCCCC,[CH2-]C(=O)OCCCCCCC,43.1
CCCCCCC[S],CCCCCCC[S-],46.6
CN(C)CCCC[CH]C#N,CN(C)CCCC[CH-]C#N,33.0
CN(C)CCCC[CH]C(=O)O,CN(C)CCCC[CH-]C(=O)O,42.2
CN(C)CCCCCC([O])=O,CN(C)CCCCCC(=O)[O-],80.5
CN(C)CCCC[CH]C(N)=O,CN(C)CCCC[CH-]C(N)=O,32.7
CN(C)CCCCCC([NH])=O,CN(C)CCCCCC([NH-])=O,66.1
CN(C)CCCC[CH]C=O,CN(C)CCCC[CH-]C=O,40.7